Bond dissociation enthalpy by substituent (computed, gas phase, 298.15 K, from a machine-learned potential, ±3 kJ/mol):

substituent: molecule | product | bond dissociation enthalpy (kJ/mol)
chloro: CS(=O)(=O)c1cccc(S(=O)(=O)NCCl)c1 | CS(=O)(=O)c1cccc(S(=O)(=O)[N]CCl)c1 + [H] | 444
bromo: CS(=O)(=O)c1cccc(S(=O)(=O)NCBr)c1 | CS(=O)(=O)c1cccc(S(=O)(=O)[N]CBr)c1 + [H] | 441
methoxy: COCNS(=O)(=O)c1cccc(S(C)(=O)=O)c1 | COC[N]S(=O)(=O)c1cccc(S(C)(=O)=O)c1 + [H] | 438
isopropyl: CC(C)CNS(=O)(=O)c1cccc(S(C)(=O)=O)c1 | CC(C)C[N]S(=O)(=O)c1cccc(S(C)(=O)=O)c1 + [H] | 424
hydroxymethyl: CS(=O)(=O)c1cccc(S(=O)(=O)NCCO)c1 | CS(=O)(=O)c1cccc(S(=O)(=O)[N]CCO)c1 + [H] | 427
hydroxy: CS(=O)(=O)c1cccc(S(=O)(=O)NCO)c1 | CS(=O)(=O)c1cccc(S(=O)(=O)[N]CO)c1 + [H] | 443
ethynyl: C#CCNS(=O)(=O)c1cccc(S(C)(=O)=O)c1 | C#CC[N]S(=O)(=O)c1cccc(S(C)(=O)=O)c1 + [H] | 435
carboxy: CS(=O)(=O)c1cccc(S(=O)(=O)NCC(=O)O)c1 | CS(=O)(=O)c1cccc(S(=O)(=O)[N]CC(=O)O)c1 + [H] | 443
cyano: CS(=O)(=O)c1cccc(S(=O)(=O)NCC#N)c1 | CS(=O)(=O)c1cccc(S(=O)(=O)[N]CC#N)c1 + [H] | 446
methyl: CCNS(=O)(=O)c1cccc(S(C)(=O)=O)c1 | CC[N]S(=O)(=O)c1cccc(S(C)(=O)=O)c1 + [H] | 425
cyclopropyl: CS(=O)(=O)c1cccc(S(=O)(=O)NCC2CC2)c1 | CS(=O)(=O)c1cccc(S(=O)(=O)[N]CC2CC2)c1 + [H] | 428
methylthio: CSCNS(=O)(=O)c1cccc(S(C)(=O)=O)c1 | CSC[N]S(=O)(=O)c1cccc(S(C)(=O)=O)c1 + [H] | 431
nitro: CS(=O)(=O)c1cccc(S(=O)(=O)NC[N+](=O)[O-])c1 | CS(=O)(=O)c1cccc(S(=O)(=O)[N]C[N+](=O)[O-])c1 + [H] | 453
aminomethyl: CS(=O)(=O)c1cccc(S(=O)(=O)NCCN)c1 | CS(=O)(=O)c1cccc(S(=O)(=O)[N]CCN)c1 + [H] | 433
ethyl: CCCNS(=O)(=O)c1cccc(S(C)(=O)=O)c1 | CCC[N]S(=O)(=O)c1cccc(S(C)(=O)=O)c1 + [H] | 425
formyl: CS(=O)(=O)c1cccc(S(=O)(=O)NCC=O)c1 | CS(=O)(=O)c1cccc(S(=O)(=O)[N]CC=O)c1 + [H] | 444
mercapto: CS(=O)(=O)c1cccc(S(=O)(=O)NCS)c1 | CS(=O)(=O)c1cccc(S(=O)(=O)[N]CS)c1 + [H] | 422
amino: CS(=O)(=O)c1cccc(S(=O)(=O)NCN)c1 | CS(=O)(=O)c1cccc(S(=O)(=O)[N]CN)c1 + [H] | 424
dimethylamino: CN(C)CNS(=O)(=O)c1cccc(S(C)(=O)=O)c1 | CN(C)C[N]S(=O)(=O)c1cccc(S(C)(=O)=O)c1 + [H] | 433
H: CNS(=O)(=O)c1cccc(S(C)(=O)=O)c1 | C[N]S(=O)(=O)c1cccc(S(C)(=O)=O)c1 + [H] | 426